## Reaction enthalpies from bond strengths (calculated, isolated molecules, 298.15 K, bond dissociation enthalpies in kcal/mol, ±0.6 kcal/mol)

C=C(C)NC(=O)NOc1ccccc1 + ammonia, N -> methylamine, CN + C=CNC(=O)NOc1ccccc1: ΔH 13.2 kcal/mol
  broken: C-C in C=C(C)NC(=O)NOc1ccccc1 101.9, N-H in ammonia, N 107.2
  formed: C-N in methylamine, CN 84.2, C-H in C=CNC(=O)NOc1ccccc1 111.7